# Interaction energies, calculated (gas phase, molecules kept rigid in the shapes that they have in contact, zero with the same shapes far apart, from a machine-learned potential, ±0.1 kcal/mol)

## NC(=O)CCF and C1CCOC1 (tetrahydrofuran), H···O

distance (Å): energy (kcal/mol)
1.46: -3.1
1.66: -8.7
1.86: -9.9
2.06: -9.3
2.26: -8.0
2.56: -6.1
2.86: -4.4
3.36: -2.6
3.86: -1.6
4.86: -0.7
5.86: -0.4
7.86: -0.1

## COC[C@@H](C)O and FC(F)F (fluoroform), O···C

2.70: -1.8
2.90: -4.0
3.10: -4.4
3.30: -4.2
3.50: -3.7
3.80: -2.9
4.10: -2.2
4.60: -1.4
5.10: -1.0
6.10: -0.5
7.10: -0.3
9.10: -0.1